# Geometry, calculated (gas phase, Å, at the energy minimum)

## CC(=O)N[C@@H]1CCCC[C@@H]1CN, C9H18N2O

Rotational constants (GHz): 1.315, 0.664, 0.495

30
CC(=O)N[C@@H]1CCCC[C@@H]1CN
C -1.8129 1.4866 0.3803
H 0.4692 3.0376 0.0512
C -1.2332 0.1240 -0.0117
H -0.9552 1.6374 2.3567
H -2.8343 1.3584 0.7449
C 1.7847 -0.9709 -1.8475
C -0.9590 2.2054 1.4220
H 1.7594 -3.1418 -1.6734
H -1.8719 2.1104 -0.5154
H -1.8215 -0.2709 -0.8479
C -1.3658 -0.8773 1.1386
H 2.1741 -2.4937 -3.2744
H 2.0690 1.1710 0.0884
N -1.1857 -2.2588 0.6689
H -1.9617 -2.5205 0.0735
C 1.0786 1.0355 0.5220
H 0.1631 0.9714 -1.3944
O 2.2550 0.0352 -2.3598
H -1.1967 -2.8978 1.4528
H 1.1953 0.3969 1.4022
H 0.4137 -1.7751 -0.5266
H -2.3390 -0.7241 1.6182
C 0.2035 0.3273 -0.5115
C 0.4717 2.3757 0.9222
C 2.2863 -2.3504 -2.2022
H -1.3997 3.1768 1.6503
H 3.3475 -2.4050 -1.9699
H 1.0880 2.8570 1.6824
N 0.7852 -0.9304 -0.9382
H -0.6075 -0.6899 1.8983

## CC(=O)N[C@@H]1CCCC[C@H]1CN, C9H18N2O

Rotational constants (GHz): 1.208, 0.700, 0.478

30
CC(=O)N[C@@H]1CCCC[C@H]1CN
H -0.8997 -0.7476 -2.0878
H -0.3056 -1.8283 0.3456
C 1.6558 -3.4151 0.7428
H -1.5615 0.4095 0.6145
C -0.4306 2.8896 0.1984
H -2.4459 0.0564 -1.8441
H -0.4470 3.9034 -0.2042
C 1.7340 -1.9447 0.4069
O 2.7997 -1.3901 0.1839
N 0.5472 -1.2884 0.4089
H -1.0480 2.8969 1.1017
H -2.9016 -1.5009 -0.0970
H 1.9954 -3.5538 1.7680
C -0.9867 0.4736 -0.3193
C 0.9903 2.4839 0.5717
H -2.4077 -2.3738 -1.3701
C -1.6355 -0.4706 -1.3299
H 2.0546 0.7350 1.2828
H 1.3851 3.1511 1.3385
N -2.0978 -1.7050 -0.6773
H -0.4975 1.9902 -1.7584
C 1.0348 1.0406 1.0571
H 0.4416 0.9324 1.9704
H 2.3319 -3.9592 0.0895
C 0.4630 0.1030 -0.0011
H 0.6474 -3.8141 0.6518
H -2.0754 2.1928 -1.0171
H 1.6401 2.5874 -0.3021
C -1.0386 1.9199 -0.8089
H 1.0580 0.2259 -0.9151

## CC(=O)N[C@@H]1CCCC[C@@H]1CO, C9H17NO2

Rotational constants (GHz): 1.245, 0.740, 0.563

29
CC(=O)N[C@@H]1CCCC[C@@H]1CO
C -2.1325 -0.7203 0.2587
C 1.6662 -3.0299 -0.6309
H -1.5668 1.0575 2.2278
H -0.5073 0.1235 -1.8094
H -0.5517 3.0300 1.1380
N 0.7745 -0.7771 -0.4925
H -1.8705 1.3271 -0.2285
H 1.7952 3.0018 0.3829
H -2.0137 -1.5604 -1.4669
H 2.1211 -3.4117 -1.5417
C 1.2468 2.0639 0.4753
H 1.5668 1.4882 -1.5936
O -2.7004 -1.0841 -0.9784
H -1.5605 -1.5517 0.6883
H -2.9573 -0.5100 0.9411
C -0.7280 0.9292 1.5411
H -0.1125 0.1210 1.9512
C -0.0928 0.3479 -0.8274
O -0.3059 -2.3117 -1.7597
H 2.4407 -2.6255 0.0170
C 0.7387 1.6271 -0.8969
H 0.4759 2.4804 2.4507
C -1.2489 0.5167 0.1677
H 1.9651 1.3345 0.8661
C 0.6207 -2.0139 -1.0145
H 1.5643 -0.6170 0.1059
H 0.1021 2.4151 -1.3050
C 0.0954 2.2112 1.4647
H 1.1751 -3.8616 -0.1312